Calculated positions (Å), a relaxed molecule. Atoms in the order of the SMILES, hydrogens last

CS(=O)(=O)[SiH2]Cc1ccccc1:

atom x y z
C1 1.392 0.540 1.789
S2 0.212 1.862 1.739
O3 -1.033 1.356 2.276
O4 0.838 3.011 2.352
Si5 -0.161 2.359 -0.384
C6 -1.329 1.084 -1.092
C7 -0.775 -0.307 -0.942
C8 0.277 -0.745 -1.750
C9 0.830 -2.008 -1.574
C10 0.339 -2.854 -0.584
C11 -0.711 -2.427 0.223
C12 -1.262 -1.162 0.047
H13 1.003 -0.318 1.246
H14 1.506 0.305 2.847
H15 2.332 0.892 1.373
H16 1.150 2.362 -1.058
H17 -0.738 3.710 -0.301
H18 -1.503 1.325 -2.143
H19 -2.281 1.179 -0.571
H20 0.665 -0.092 -2.521
H21 1.643 -2.331 -2.210
H22 0.769 -3.835 -0.445
H23 -1.100 -3.077 0.993
H24 -2.059 -0.825 0.695